# Computed conformers of O/N=C/[C@@H]1C[C@@H](B(O)O)[C@@H](C(F)(F)F)C1 (isolated molecules, atoms numbered as in the SMILES, hydrogens last, machine-learned potential, ±0.1 kcal/mol)

| conformer | shape | relative energy (kcal/mol) |
| --- | --- | --- |
| 1 | H16-O1-N2-C3 -179°; N2-C3-C4-C5 119°; C5-C6-B7-O8 29°; C6-B7-O8-H22 180°; C6-B7-O9-H23 -6° | 0.00 |
| 2 | H16-O1-N2-C3 -180°; N2-C3-C4-C5 -124°; C5-C6-B7-O8 14°; C6-B7-O8-H22 179°; C6-B7-O9-H23 -177° | 2.50 |
| 3 | H16-O1-N2-C3 180°; N2-C3-C4-C5 -117°; C5-C6-B7-O8 41°; C6-B7-O8-H22 -180°; C6-B7-O9-H23 -179° | 2.60 |
| 4 | H16-O1-N2-C3 -179°; N2-C3-C4-C5 115°; C5-C6-B7-O8 11°; C6-B7-O8-H22 179°; C6-B7-O9-H23 -178° | 2.62 |